Conformers (calculated, gas phase, atoms numbered as in the SMILES, hydrogens last, ±0.1 kcal/mol):

**C[Si](C)(C)[C@@H]1C[C@@H](CN)[C@@H]2[C@H](SCC[C@@H]2[N+](=O)[O-])[C@H]1/C=N/O**

conformer: shape, ΔE (kcal/mol)
- 1: C1-Si2-C5-C6 76°; C6-C7-C8-N9 -155°; C7-C8-N9-H38 78°; C14-C15-N16-O17 -100°; C11-C19-C20-N21 -124°; Si2 on C5 equatorial; C8 on C7 axial; C15 on C10 equatorial; S12 on C11 equatorial; C20 on C19 equatorial; C7 on C10 equatorial; C19 on C11 equatorial; N16 on C15 axial, 0.00
- 2: C1-Si2-C5-C6 78°; C6-C7-C8-N9 62°; C7-C8-N9-H38 84°; C14-C15-N16-O17 -85°; C11-C19-C20-N21 -122°; Si2 on C5 equatorial; C8 on C7 axial; C15 on C10 equatorial; S12 on C11 equatorial; C20 on C19 equatorial; C7 on C10 equatorial; C19 on C11 equatorial; N16 on C15 axial; hydrogen bond N9-H···O17 2.17 Å, 1.02
- 3: C1-Si2-C5-C6 -42°; C6-C7-C8-N9 -178°; C7-C8-N9-H38 69°; C14-C15-N16-O17 -66°; C11-C19-C20-N21 -120°, 6.84
- 4: C1-Si2-C5-C6 64°; C6-C7-C8-N9 173°; C7-C8-N9-H38 177°; C14-C15-N16-O17 168°; C11-C19-C20-N21 81°, 6.86

**C[Si](C)(C)[C@@H]1C[C@@H](CN)[C@H]2[C@@H](SCC[C@H]2[N+](=O)[O-])[C@H]1/C=N\O**

- 1: C1-Si2-C5-C6 -152°; C6-C7-C8-N9 -160°; C7-C8-N9-H38 -179°; C14-C15-N16-O17 114°; C11-C19-C20-N21 -159°; Si2 on C5 axial; C8 on C7 equatorial; C15 on C10 equatorial; S12 on C11 equatorial; C20 on C19 axial; C7 on C10 equatorial; C19 on C11 equatorial; N16 on C15 axial, 0.00
- 2: C1-Si2-C5-C6 -37°; C6-C7-C8-N9 -69°; C7-C8-N9-H38 167°; C14-C15-N16-O17 60°; C11-C19-C20-N21 -158°; Si2 on C5 axial; C8 on C7 equatorial; C15 on C10 equatorial; S12 on C11 equatorial; C20 on C19 axial; C7 on C10 equatorial; C19 on C11 equatorial; N16 on C15 axial, 0.51
- 3: C1-Si2-C5-C6 167°; C6-C7-C8-N9 69°; C7-C8-N9-H38 -155°; C14-C15-N16-O17 70°; C11-C19-C20-N21 -158°; Si2 on C5 axial; C8 on C7 equatorial; C15 on C10 equatorial; S12 on C11 equatorial; C20 on C19 axial; C7 on C10 equatorial; C19 on C11 equatorial; N16 on C15 axial, 0.58
- 4: C1-Si2-C5-C6 -46°; C6-C7-C8-N9 -56°; C7-C8-N9-H38 175°; C14-C15-N16-O17 -149°; C11-C19-C20-N21 -105°, 6.40
- 5: C1-Si2-C5-C6 -31°; C6-C7-C8-N9 -160°; C7-C8-N9-H38 -179°; C14-C15-N16-O17 -64°; C11-C19-C20-N21 49°; Si2 on C5 axial; C8 on C7 equatorial; C15 on C10 equatorial; S12 on C11 equatorial; C20 on C19 axial; C7 on C10 equatorial; C19 on C11 equatorial; N16 on C15 axial, 6.59

**C[Si](C)(C)[C@@H]1C[C@@H](CN)[C@H]2[C@H](SCC[C@@H]2[N+](=O)[O-])[C@H]1/C=N/O**

- 1: C1-Si2-C5-C6 -41°; C6-C7-C8-N9 -175°; C7-C8-N9-H38 64°; C14-C15-N16-O17 -55°; C11-C19-C20-N21 -119°, 0.00
- 2: C1-Si2-C5-C6 -156°; C6-C7-C8-N9 -64°; C7-C8-N9-H38 174°; C14-C15-N16-O17 115°; C11-C19-C20-N21 38°, 1.18
- 3: C1-Si2-C5-C6 74°; C6-C7-C8-N9 -57°; C7-C8-N9-H38 68°; C14-C15-N16-O17 52°; C11-C19-C20-N21 -120°, 2.02
- 4: C1-Si2-C5-C6 -157°; C6-C7-C8-N9 -65°; C7-C8-N9-H38 -54°; C14-C15-N16-O17 119°; C11-C19-C20-N21 42°, 2.02
- 5: C1-Si2-C5-C6 57°; C6-C7-C8-N9 58°; C7-C8-N9-H38 61°; C14-C15-N16-O17 -2°; C11-C19-C20-N21 -114°, 2.40